Bonds broken and formed (calculated, gas phase, 298.15 K, bond dissociation enthalpies in kJ/mol, machine-learned potential, ±2 kJ/mol)

Sc1cnccc1C1CC1 + Cl → Sc1cnccc1C1CC1Cl + [H][H]; broken C-H in Sc1cnccc1C1CC1 456.3, Cl-H in Cl 431.1; formed C-Cl in Sc1cnccc1C1CC1Cl 384.2, H-H in [H][H] 435.4; ΔH 887.4 - 819.6 = 67.8 kJ/mol

N#CC1CC(C(N)=O)CCC1=O + S → NS + N#CC1CC(C=O)CCC1=O; broken N-C in N#CC1CC(C(N)=O)CCC1=O 418.0, S-H in S 380.5; formed N-S in NS 278.6, C-H in N#CC1CC(C=O)CCC1=O 376.3; ΔH 798.5 - 654.9 = 143.6 kJ/mol